# Calculated reaction enthalpies from bond strengths (isolated molecules, 298.15 K, bond dissociation enthalpies in kcal/mol, ±0.6 kcal/mol)

O=C1CC(C(F)(F)F)CCN1S + ClCl → Cl + O=C1CC(Cl)(C(F)(F)F)CCN1S; broken H-C in O=C1CC(C(F)(F)F)CCN1S 99.1, Cl-Cl in ClCl 57.8; formed H-Cl in Cl 103.0, C-Cl in O=C1CC(Cl)(C(F)(F)F)CCN1S 80.8; ΔH 156.9 - 183.8 = -26.9 kcal/mol